## Isomers (computed, isolated molecules, 298.15 K, ±1.5 kJ/mol)

### C11H10N4O3S

{"isomer": "O=S(=O)(Nc1ccccc1)c1cncc(/C=N/O)n1", "delta_h_relative_to_the_lowest_isomer_listed_kj_per_mol": 0}
{"isomer": "O=S(=O)(Nc1ccccc1)c1cncc(/C=N\\O)n1", "delta_h_relative_to_the_lowest_isomer_listed_kj_per_mol": 9}

### C8H9NO

{"isomer": "OC/N=C/c1ccccc1", "delta_h_relative_to_the_lowest_isomer_listed_kj_per_mol": 0}
{"isomer": "C=Cc1cc(CO)ccn1", "delta_h_relative_to_the_lowest_isomer_listed_kj_per_mol": 20}
{"isomer": "C=Cc1ccc(OC)nc1", "delta_h_relative_to_the_lowest_isomer_listed_kj_per_mol": 20}
{"isomer": "Cc1ccc(/C=N/O)cc1", "delta_h_relative_to_the_lowest_isomer_listed_kj_per_mol": 78}
{"isomer": "C#Cc1ccc(COC)[nH]1", "delta_h_relative_to_the_lowest_isomer_listed_kj_per_mol": 175}
{"isomer": "N[C@@H]1[C@H]2[C@H](c3ccco3)[C@@H]12", "delta_h_relative_to_the_lowest_isomer_listed_kj_per_mol": 230}